## Computed geometry (isolated molecules, Å, at the energy minimum)

46
C17H25FN2O
H 0.71 -0.64 2.27
C 2.05 0.65 -2.61
N -1.13 -0.30 1.41
H -2.51 -2.84 1.25
C -2.03 0.16 4.98
H -0.55 1.00 3.66
C -3.27 -2.12 1.55
H 1.68 1.92 -4.14
H -3.62 -0.84 6.02
H -1.69 2.11 -0.98
H 0.77 2.50 -0.87
N 2.17 1.03 -4.02
C 2.61 -0.76 -2.43
H 2.51 -1.36 1.01
H 3.74 -0.24 -0.68
C -1.18 2.65 -1.77
H 3.48 -0.84 -3.09
H -0.01 0.61 -3.13
H -1.72 0.75 5.83
C 3.09 -1.06 -1.01
C 0.94 -0.19 0.11
C -2.85 -1.33 2.75
H -0.93 0.13 -0.86
C 0.14 -0.40 1.36
C 0.08 -0.14 -1.16
C 2.02 -1.26 0.04
C -1.36 0.29 3.77
H -4.32 -2.15 4.05
C 0.30 2.29 -1.84
H 0.01 -1.15 -1.56
H -1.68 2.42 -2.71
F 1.40 -2.49 -0.20
C -3.49 -1.46 3.97
H 1.89 -1.50 -2.77
H -3.43 -1.47 0.69
H 3.71 -1.96 -1.02
C 0.57 0.83 -2.23
H -4.19 -2.67 1.76
H 2.66 1.34 -2.00
H -1.31 3.72 -1.58
C -3.09 -0.73 5.09
H 3.77 0.85 -5.02
O 3.54 1.39 -4.26
H 0.79 2.95 -2.56
C -1.76 -0.45 2.66
H 1.47 0.76 0.25

Structure: CC[C@@H]1C[C@@H](/C=N/c2ccccc2C)[C@@H](F)CC[C@H]1NO

46
C17H25FN2O
H -0.48 4.44 -1.26
H -0.05 -4.55 -0.09
H -0.32 1.19 0.12
H -0.13 3.64 0.72
H 1.70 -0.84 0.73
H -0.14 -1.79 -2.27
H -0.36 1.65 -3.42
H -1.91 -0.43 -3.03
C -0.82 2.46 -1.50
H -1.70 -0.11 -1.32
C -0.04 -1.43 2.69
O 0.76 3.82 -2.61
H 1.72 3.29 2.34
H 0.26 -0.39 2.57
H -1.40 -5.32 0.73
C 0.06 -0.72 -2.36
C -1.13 1.53 -2.66
C 0.72 3.01 0.44
H -0.80 -3.70 5.08
H 2.20 1.82 1.50
H 1.62 1.60 -2.14
C -0.23 -1.96 3.96
F 0.62 -0.52 -3.63
H -1.75 2.61 -0.92
N -0.13 -1.68 0.26
H -2.06 1.87 -3.11
C 0.22 1.91 -0.50
H -1.21 -5.08 3.07
H -1.65 -3.84 -0.22
H -0.06 -1.35 4.83
C -0.71 -3.53 1.68
H 0.63 1.91 2.30
C -0.65 -3.28 4.10
C -0.97 -4.36 0.46
C 0.91 -0.99 -0.01
H 2.28 1.27 -0.56
C 1.38 1.16 -1.17
C 1.36 2.48 1.71
H 0.60 4.12 -3.50
C 1.13 -0.35 -1.35
H 2.06 -0.78 -1.74
N -0.56 3.80 -2.04
C -0.27 -2.21 1.56
H 1.43 3.65 -0.10
C -0.88 -4.05 2.96
C -1.25 0.04 -2.31

Structure: CC[C@@H]1C[C@@H](/C=N/c2ccccc2C)[C@H](F)CC[C@@H]1NO

46
C17H25FN2O
H 0.37 4.20 1.66
N 1.81 1.91 1.67
C 0.61 -1.59 -1.26
H 1.16 -1.51 -2.21
C 1.20 1.32 -1.88
C -0.58 -0.04 3.71
H -1.51 -0.71 1.27
H -2.63 0.46 4.13
H 0.61 -5.09 -1.44
C -0.85 -1.25 -1.59
H 1.83 -3.19 -0.54
H 0.04 1.06 -0.13
C 0.18 0.77 -2.88
H -1.48 0.82 -1.51
H -1.83 0.03 -3.02
H -0.59 -0.95 4.30
C -1.68 1.93 2.88
C 1.06 0.84 -0.45
C -1.07 0.14 -2.25
H -1.16 -2.00 -2.32
H -2.69 -1.50 -0.82
H -1.40 4.18 1.57
C 1.30 -0.66 -0.26
C -0.50 3.60 1.40
H -0.14 1.58 -3.54
H 1.17 2.41 -1.89
H 1.48 -0.24 3.13
C -0.53 2.33 2.21
H -0.44 3.38 0.33
C 0.60 1.52 2.29
H 2.95 1.91 0.01
H -2.57 2.55 2.82
O -1.75 -0.35 0.41
C -1.72 0.75 3.62
F 2.49 0.98 -2.34
H 0.79 -3.93 -2.75
H 0.98 -0.92 0.75
C 0.77 -3.03 -0.78
C 0.33 -4.09 -1.78
H 2.38 -0.86 -0.31
H -0.75 -4.09 -1.92
H 0.21 -3.15 0.15
C 2.00 1.61 0.45
C 0.58 0.35 3.05
N -1.74 -1.50 -0.46
H 0.69 0.04 -3.51

Structure: CC[C@@H]1C[C@@H](/C=N\c2ccccc2C)[C@@H](F)CC[C@@H]1NO

39
C12H22BrNO2S
C 0.51 -2.25 -0.93
H -2.91 2.49 -0.24
H 0.40 -3.90 -2.99
S -1.11 -1.32 1.16
H 1.33 0.36 -0.70
N -2.38 -0.33 -1.44
H -3.22 0.40 1.12
C 1.63 -0.95 0.92
H 1.85 3.26 -0.02
H 0.01 -4.34 -0.74
C 0.15 1.12 0.91
C -2.34 1.04 1.27
O -0.47 -3.68 -2.65
H 3.55 0.76 0.45
H 2.64 2.33 -1.29
O -0.82 1.29 -1.67
C -1.40 0.48 -0.97
C -2.66 2.46 0.82
H 0.21 1.20 2.00
H 0.20 -1.40 -1.54
H -2.12 1.02 2.34
H 2.56 -1.35 0.53
C -0.36 -3.45 -1.26
H 2.69 1.62 1.70
Br 1.92 -0.96 2.86
H 0.65 -2.83 1.13
H -2.51 -0.34 -2.44
C 2.65 1.35 0.64
C -1.14 0.40 0.55
H -3.52 2.83 1.38
C 0.50 -1.91 0.56
H 3.60 3.16 -0.06
H -1.38 -3.27 -0.91
H 0.10 2.13 0.50
C 2.69 2.60 -0.23
H -2.65 -1.13 -0.91
H -1.83 3.13 0.99
H 1.55 -2.48 -1.22
C 1.43 0.47 0.39

Structure: CC[C@@H]1C[C@@](CC)(C(N)=O)S[C@@H](CCO)[C@@H]1Br

39
C12H22BrNO2S
H 2.07 3.11 -1.01
H 3.49 0.40 -1.06
H 0.31 -4.40 2.12
H 0.64 -0.21 2.87
H -2.69 -1.42 0.61
C -0.38 -2.63 2.51
C 2.60 1.01 -1.22
H -1.88 1.88 -2.72
H 3.75 2.82 -1.43
H 0.05 -2.54 3.51
H 1.50 -2.24 1.57
O -0.55 -3.99 2.15
C -2.38 1.38 -0.66
C 1.42 0.37 -0.47
H 2.37 0.95 -2.28
C 0.12 1.05 -0.89
H -1.39 -2.21 2.55
C 2.91 2.45 -0.83
H 1.54 1.45 1.39
C -2.70 1.46 -2.15
C 0.47 -1.87 1.52
H 0.12 -2.08 0.51
H -3.25 1.01 -0.12
H -2.94 0.48 -2.56
H 3.20 2.53 0.21
H 0.06 1.01 -1.98
H 0.15 2.10 -0.60
H -3.57 2.10 -2.30
C 1.56 0.42 1.05
C -1.18 0.47 -0.33
N -2.44 -1.64 -0.34
O -0.88 -1.29 -1.94
C 0.49 -0.37 1.80
S -1.12 0.44 1.49
Br 3.32 -0.21 1.66
H -2.15 2.37 -0.27
C -1.45 -0.92 -0.94
H 1.37 -0.68 -0.78
H -2.56 -2.58 -0.66

Structure: CC[C@@H]1C[C@@](CC)(C(N)=O)S[C@@H](CCO)[C@H]1Br

39
C12H22BrNO2S
C 0.50 0.27 1.13
C -0.44 1.36 -1.00
S -1.50 -0.08 -1.35
C -1.24 2.57 -1.52
N 0.85 0.80 -3.01
H 0.92 -1.42 3.46
H 1.48 1.46 2.58
C -0.27 -1.04 0.95
C -0.54 -1.37 -0.51
H -0.70 -3.77 1.02
H 0.41 3.88 -2.04
H 0.31 -1.86 1.38
H 1.44 0.10 0.60
C 0.85 0.57 2.59
H 0.06 0.26 -3.30
H 2.44 -0.89 2.74
C -1.26 -2.69 -0.76
C -0.50 3.90 -1.45
H -1.14 4.70 -1.83
H -1.11 -4.79 -0.36
H -1.27 -2.88 -1.83
H 0.43 2.34 0.68
H 1.92 -0.24 4.28
H 0.45 -1.42 -0.98
C -0.60 -3.87 -0.06
C 0.90 1.31 -1.75
H -2.17 2.62 -0.94
H -0.24 4.16 -0.43
O 1.92 1.76 -1.26
H -2.29 -2.62 -0.42
C -0.20 1.47 0.50
H 1.19 -4.65 -0.03
H 1.72 0.73 -3.51
H -1.53 2.37 -2.56
Br -1.93 -1.06 2.00
H -0.06 0.83 3.13
H -1.16 1.63 0.99
O 0.77 -3.89 -0.44
C 1.57 -0.56 3.30

Structure: CC[C@@H]1C[C@@](CC)(C(N)=O)S[C@H](CCO)[C@@H]1Br